Calculated electron affinities of radicals (gas phase, 298.15 K, machine-learned potential, ±2 kJ/mol):

radical,anion,electron affinity (kJ/mol)
C=CC1C[CH]C(=O)C(C(C)C)C1,C=CC1C[CH-]C(=O)C(C(C)C)C1,171.6
C=CC1CCC(=O)[C](C(C)C)C1,C=CC1CCC(=O)[C-](C(C)C)C1,161.9
C=CC1C[CH]C(=O)C(C=O)C1,C=CC1C[CH-]C(=O)C(C=O)C1,201.6
C=CC1CCC(=O)[C](C=O)C1,C=CC1CCC(=O)[C-](C=O)C1,264.6
C=CC1C[CH]C(=O)C(CN)C1,C=CC1C[CH-]C(=O)C(CN)C1,186.0
C=CC1CCC(=O)[C](CN)C1,C=CC1CCC(=O)[C-](CN)C1,174.6
C=CC1CCC(=O)C(C[NH])C1,C=CC1CCC(=O)C(C[NH-])C1,119.1